Calculated length of the C-O bond by substituent (gas phase):

| substituent | molecule | length of the C-O bond (Å) |
| --- | --- | --- |
| trifluoromethoxy | NC(=O)CO[SiH2]OC(F)(F)F | 1.385 |
| hydroxy | NC(=O)CO[SiH2]O | 1.391 |
| allyl | C=CC[SiH2]OCC(N)=O | 1.415 |
| cyclopropyl | NC(=O)CO[SiH2]C1CC1 | 1.416 |
| isopropenyl | C=C(C)[SiH2]OCC(N)=O | 1.416 |
| formyl | NC(=O)CO[SiH2]C=O | 1.416 |
| H | NC(=O)CO[SiH3] | 1.416 |
| acetoxy | CC(=O)O[SiH2]OCC(N)=O | 1.417 |
| silyl | NC(=O)CO[SiH2][SiH3] | 1.418 |